**Computed bond dissociation enthalpies of O=C(OCBr)C(O)CO (isolated molecules, 298.15 K, ±0.02 eV)**

bond	radicals formed	bond dissociation enthalpy (eV)
O-H	[O]C(CO)C(=O)OCBr + hydrogen atom, [H]	4.829
O-H	[O]CC(O)C(=O)OCBr + hydrogen atom, [H]	4.690
C-H	O=C(O[CH]Br)C(O)CO + hydrogen atom, [H]	4.339
C-O	O=[C]C(O)CO + [O]CBr	4.261
C-O	[CH2]C(O)C(=O)OCBr + hydroxyl radical, [OH]	4.217
C-H	O=C(OCBr)C(O)[CH]O + hydrogen atom, [H]	4.165
C-O	O=C([CH]CO)OCBr + hydroxyl radical, [OH]	3.961
C-C	O=[C]OCBr + O[CH]CO	3.942
C-O	[O]C(=O)C(O)CO + [CH2]Br	3.887
C-H	O=C(OCBr)[C](O)CO + hydrogen atom, [H]	3.713
C-C	O=C([CH]O)OCBr + [CH2]O	3.216
C-Br	[CH2]OC(=O)C(O)CO + bromine atom, [Br]	2.958